**Conformers, calculated (isolated molecules, atoms numbered as in the SMILES, hydrogens last, ±0.4 kJ/mol)**

**CC(=O)O/N=C\C=C/Cc1ccccc1**

conformer	shape	relative energy (kJ/mol)
1	C1-C2-O4-N5 0°; C2-O4-N5-C6 180°; N5-C6-C7-C8 -178°; C7-C8-C9-C10 -117°; C8-C9-C10-C11 55°	0.0
2	C1-C2-O4-N5 0°; C2-O4-N5-C6 179°; N5-C6-C7-C8 180°; C7-C8-C9-C10 -113°; C8-C9-C10-C11 64°	0.1
3	C1-C2-O4-N5 0°; C2-O4-N5-C6 -179°; N5-C6-C7-C8 178°; C7-C8-C9-C10 -113°; C8-C9-C10-C11 -115°	0.1
4	C1-C2-O4-N5 2°; C2-O4-N5-C6 -179°; N5-C6-C7-C8 -179°; C7-C8-C9-C10 -114°; C8-C9-C10-C11 -98°	0.7

**CC(=O)O/N=C\C=C\Cc1ccccc1**

conformer	shape	relative energy (kJ/mol)
1	C1-C2-O4-N5 1°; C2-O4-N5-C6 -180°; N5-C6-C7-C8 -180°; C7-C8-C9-C10 122°; C8-C9-C10-C11 -72°	0.0
2	C1-C2-O4-N5 1°; C2-O4-N5-C6 -179°; N5-C6-C7-C8 179°; C7-C8-C9-C10 -120°; C8-C9-C10-C11 -96°	0.2
3	C1-C2-O4-N5 -175°; C2-O4-N5-C6 -172°; N5-C6-C7-C8 -180°; C7-C8-C9-C10 1°; C8-C9-C10-C11 86°	2.3
4	C1-C2-O4-N5 180°; C2-O4-N5-C6 -179°; N5-C6-C7-C8 179°; C7-C8-C9-C10 -121°; C8-C9-C10-C11 -116°	3.9
5	C1-C2-O4-N5 177°; C2-O4-N5-C6 176°; N5-C6-C7-C8 -179°; C7-C8-C9-C10 -118°; C8-C9-C10-C11 -100°	4.3

**Cc1ccc(C#CCOC(F)(F)F)cc1**

conformer	shape	relative energy (kJ/mol)
1	C7-C8-O9-C10 -180°; C8-O9-C10-F11 -60°	0.0
2	C7-C8-O9-C10 -91°; C8-O9-C10-F11 -65°	0.3

**CN(C)[C@H]1OCNC[C@@H]1Cc1cncnc1**

conformer	shape	relative energy (kJ/mol)
1	C1-N2-C4-O5 67°; C8-C9-C10-C11 -67°; C9-C10-C11-C12 90°; N2 on C4 equatorial; C10 on C9 equatorial	0.0
2	C1-N2-C4-O5 66°; C8-C9-C10-C11 64°; C9-C10-C11-C12 -100°; N2 on C4 equatorial; C10 on C9 equatorial	2.2
3	C1-N2-C4-O5 67°; C8-C9-C10-C11 -66°; C9-C10-C11-C12 -89°; N2 on C4 equatorial; C10 on C9 equatorial	13.1
4	C1-N2-C4-O5 65°; C8-C9-C10-C11 61°; C9-C10-C11-C12 -105°; N2 on C4 equatorial; C10 on C9 equatorial	15.1

**CC(=O)CCC(=O)OC(=O)CS**

conformer	shape	relative energy (kJ/mol)
1	C1-C2-C4-C5 180°; C2-C4-C5-C6 64°; C4-C5-C6-O7 26°; C5-C6-O8-C9 173°; C6-O8-C9-O10 131°	0.0
2	C1-C2-C4-C5 -175°; C2-C4-C5-C6 63°; C4-C5-C6-O7 37°; C5-C6-O8-C9 -33°; C6-O8-C9-O10 -29°	3.2
3	C1-C2-C4-C5 -179°; C2-C4-C5-C6 -60°; C4-C5-C6-O7 -34°; C5-C6-O8-C9 -167°; C6-O8-C9-O10 -138°	5.0
4	C1-C2-C4-C5 -180°; C2-C4-C5-C6 60°; C4-C5-C6-O7 32°; C5-C6-O8-C9 167°; C6-O8-C9-O10 134°	5.0
5	C1-C2-C4-C5 -175°; C2-C4-C5-C6 65°; C4-C5-C6-O7 26°; C5-C6-O8-C9 -36°; C6-O8-C9-O10 -8°	9.1

**C=C(C)CBCc1ccccc1**

conformer	shape	relative energy (kJ/mol)
1	C1-C2-C4-B5 -59°; C2-C4-B5-C6 -88°; C4-B5-C6-C7 15°; B5-C6-C7-C8 103°	0.0
2	C1-C2-C4-B5 -58°; C2-C4-B5-C6 -88°; C4-B5-C6-C7 17°; B5-C6-C7-C8 -77°	0.0
3	C1-C2-C4-B5 72°; C2-C4-B5-C6 -106°; C4-B5-C6-C7 141°; B5-C6-C7-C8 65°	2.4
4	C1-C2-C4-B5 -70°; C2-C4-B5-C6 -89°; C4-B5-C6-C7 -98°; B5-C6-C7-C8 91°	2.5
5	C1-C2-C4-B5 77°; C2-C4-B5-C6 -106°; C4-B5-C6-C7 150°; B5-C6-C7-C8 97°	2.9